# Bonds broken and formed (computed, gas phase, 298.15 K, bond dissociation enthalpies in kcal/mol, ±0.6 kcal/mol)

COP(=O)(OC)OCC(=O)CBr + N -> NCBr + COP(=O)(OC)OCC=O; broken C-C in COP(=O)(OC)OCC(=O)CBr 82.6, N-H in N 107.2; formed C-N in NCBr 90.1, C-H in COP(=O)(OC)OCC=O 89.9; ΔH 189.8 - 180.0 = 9.8 kcal/mol